# Interaction energies (computed, gas phase, molecules kept rigid in the shapes that they have in contact, zero with the same shapes far apart, from a machine-learned potential, ±0.1 kcal/mol)

## S=CC1CCC1 and fluoroform, FC(F)F, S···C

distance (Å): interaction energy (kcal/mol)
3.33: -2.1
3.53: -3.4
3.73: -3.7
3.93: -3.6
4.13: -3.2
4.43: -2.6
4.73: -2.0
5.23: -1.3
5.73: -0.8
6.73: -0.4
7.73: -0.2
9.73: -0.1

## ammonium, [NH4+] and methanethiol, CS, H···S

1.74: -10.8
1.94: -16.5
2.14: -17.8
2.34: -17.1
2.54: -15.4
2.84: -12.6
3.14: -10.1
3.64: -7.0
4.14: -4.9
5.14: -2.7
6.14: -1.6
8.14: -0.8

## Cl[P@@H]CBr and chlorobenzene, Clc1ccccc1, Br···C

3.40: -2.9
3.60: -5.2
3.80: -5.7
4.00: -5.5
4.20: -4.8
4.50: -3.8
4.80: -2.8
5.30: -1.7
5.80: -1.0
6.80: -0.4
7.80: -0.2
9.80: -0.1

## C#CC=C=O and dimethyl sulfide, CSC, C···S

2.86: -2.5
3.06: -4.3
3.26: -4.7
3.46: -4.5
3.66: -3.9
3.96: -3.1
4.26: -2.3
4.76: -1.4
5.26: -0.9
6.26: -0.4
7.26: -0.2
9.26: -0.1